## Conformers, computed (isolated molecules, atoms numbered as in the SMILES, hydrogens last, ±0.4 kJ/mol)

### C=C(/N=C/[C@H]1CCCC[C@@H](CC(C)C)[C@H]1N)[C@@H]1CN1

| conformer | shape | ΔE (kJ/mol) |
| --- | --- | --- |
| 1 | C1-C2-N3-C4 50°; N3-C4-C5-C6 -127°; C9-C10-C11-C12 -156°; C10-C11-C12-C13 -164°; C10-C15-N16-H43 -46° | 0.0 |
| 2 | C1-C2-N3-C4 -50°; N3-C4-C5-C6 110°; C9-C10-C11-C12 -178°; C10-C11-C12-C13 56°; C10-C15-N16-H43 -65° | 2.0 |
| 3 | C1-C2-N3-C4 -48°; N3-C4-C5-C6 114°; C9-C10-C11-C12 -59°; C10-C11-C12-C13 -178°; C10-C15-N16-H43 -64° | 3.5 |
| 4 | C1-C2-N3-C4 -53°; N3-C4-C5-C6 -51°; C9-C10-C11-C12 -60°; C10-C11-C12-C13 -179°; C10-C15-N16-H43 171° | 4.9 |
| 5 | C1-C2-N3-C4 -74°; N3-C4-C5-C6 -8°; C9-C10-C11-C12 -59°; C10-C11-C12-C13 -55°; C10-C15-N16-H43 -65° | 6.4 |

### C=C(/N=C/[C@H]1CCCC[C@@H](CC(C)C)[C@@H]1N)[C@@H]1CN1

| conformer | shape | ΔE (kJ/mol) |
| --- | --- | --- |
| 1 | C1-C2-N3-C4 -60°; N3-C4-C5-C6 -110°; C9-C10-C11-C12 -143°; C10-C11-C12-C13 176°; C10-C15-N16-H43 -179° | 0.0 |
| 2 | C1-C2-N3-C4 -74°; N3-C4-C5-C6 -46°; C9-C10-C11-C12 71°; C10-C11-C12-C13 101°; C10-C15-N16-H43 -61° | 1.8 |
| 3 | C1-C2-N3-C4 -56°; N3-C4-C5-C6 -119°; C9-C10-C11-C12 -156°; C10-C11-C12-C13 -164°; C10-C15-N16-H43 52° | 2.7 |
| 4 | C1-C2-N3-C4 58°; N3-C4-C5-C6 130°; C9-C10-C11-C12 -55°; C10-C11-C12-C13 177°; C10-C15-N16-H43 -172° | 8.6 |
| 5 | C1-C2-N3-C4 -74°; N3-C4-C5-C6 -46°; C9-C10-C11-C12 -65°; C10-C11-C12-C13 -38°; C10-C15-N16-H43 -60° | 11.5 |

### C=C(/N=C\[C@H]1CCCC[C@@H](CC(C)C)[C@H]1N)[C@H]1CN1

| conformer | shape | ΔE (kJ/mol) |
| --- | --- | --- |
| 1 | C1-C2-N3-C4 -92°; N3-C4-C5-C6 104°; C9-C10-C11-C12 -59°; C10-C11-C12-C13 -180°; C10-C15-N16-H43 53° | 0.0 |
| 2 | C1-C2-N3-C4 73°; N3-C4-C5-C6 124°; C9-C10-C11-C12 -61°; C10-C11-C12-C13 -179°; C10-C15-N16-H43 -63° | 2.1 |
| 3 | C1-C2-N3-C4 -98°; N3-C4-C5-C6 120°; C9-C10-C11-C12 -173°; C10-C11-C12-C13 62°; C10-C15-N16-H43 -176° | 2.7 |
| 4 | C1-C2-N3-C4 88°; N3-C4-C5-C6 106°; C9-C10-C11-C12 -56°; C10-C11-C12-C13 -57°; C10-C15-N16-H43 -62° | 7.0 |
| 5 | C1-C2-N3-C4 -85°; N3-C4-C5-C6 115°; C9-C10-C11-C12 -65°; C10-C11-C12-C13 88°; C10-C15-N16-H43 -163° | 11.2 |